Reaction enthalpies from bond strengths, calculated (gas phase, 298.15 K, bond dissociation enthalpies in kcal/mol, machine-learned potential, ±0.6 kcal/mol)

CC(=O)Oc1cnccc1C#N + ClCl -> CC(=O)OCl + N#Cc1ccncc1Cl
Broken: O-C in CC(=O)Oc1cnccc1C#N 101.0, Cl-Cl in ClCl 57.8
Formed: O-Cl in CC(=O)OCl 47.0, C-Cl in N#Cc1ccncc1Cl 96.4
ΔH = 158.8 - 143.4 = 15.4 kcal/mol